Computed bond strengths (gas phase, 298.15 K, from a machine-learned potential, ±2 kJ/mol):

**COC(=O)c1cccc(OP(=O)(O)O)c1**

| bond | radicals formed | bond dissociation enthalpy (kJ/mol) |
| --- | --- | --- |
| C-O | methyl radical, [CH3] + [O]C(=O)c1cccc(OP(=O)(O)O)c1 | 369 |
| C-O | methoxy radical, C[O] + O=[C]c1cccc(OP(=O)(O)O)c1 | 422 |
| C-C | CO[C]=O + O=P(O)(O)Oc1c[c]ccc1 | 450 |
| C-O | COC(=O)c1c[c]ccc1 + [O]P(=O)(O)O | 445 |
| O-P | COC(=O)c1cccc([O])c1 + O=[P](O)O | 385 |
| O-P | COC(=O)c1cccc(O[P](=O)O)c1 + hydroxyl radical, [OH] | 516 |
| C-H | [CH2]OC(=O)c1cccc(OP(=O)(O)O)c1 + hydrogen atom, [H] | 415 |
| C-H | COC(=O)c1[c]ccc(OP(=O)(O)O)c1 + hydrogen atom, [H] | 479 |
| C-H | COC(=O)c1c[c]cc(OP(=O)(O)O)c1 + hydrogen atom, [H] | 474 |
| C-H | COC(=O)c1cc[c]c(OP(=O)(O)O)c1 + hydrogen atom, [H] | 482 |
| O-H | COC(=O)c1cccc(OP([O])(=O)O)c1 + hydrogen atom, [H] | 483 |
| C-H | COC(=O)c1[c]c(OP(=O)(O)O)ccc1 + hydrogen atom, [H] | 484 |

**COc1cccc(C(=O)CC(F)(F)F)c1**

| bond | radicals formed | bond dissociation enthalpy (kJ/mol) |
| --- | --- | --- |
| C-O | methyl radical, [CH3] + [O]c1cccc(C(=O)CC(F)(F)F)c1 | 282 |
| C-O | methoxy radical, C[O] + O=C(CC(F)(F)F)c1c[c]ccc1 | 431 |
| C-C | COc1c[c]ccc1 + O=[C]CC(F)(F)F | 414 |
| C-C | COc1cccc([C]=O)c1 + [CH2]C(F)(F)F | 350 |
| C-C | [CH2]C(=O)c1cccc(OC)c1 + F[C](F)F | 384 |
| C-F | COc1cccc(C(=O)C[C](F)F)c1 + fluorine atom, [F] | 529 |
| C-H | [CH2]Oc1cccc(C(=O)CC(F)(F)F)c1 + hydrogen atom, [H] | 412 |
| C-H | COc1[c]ccc(C(=O)CC(F)(F)F)c1 + hydrogen atom, [H] | 476 |
| C-H | COc1c[c]cc(C(=O)CC(F)(F)F)c1 + hydrogen atom, [H] | 473 |
| C-H | COc1cc[c]c(C(=O)CC(F)(F)F)c1 + hydrogen atom, [H] | 472 |
| C-H | COc1cccc(C(=O)[CH]C(F)(F)F)c1 + hydrogen atom, [H] | 412 |
| C-H | COc1[c]c(C(=O)CC(F)(F)F)ccc1 + hydrogen atom, [H] | 472 |

**COCOC(=O)COS(C)(=O)=O**

| bond | radicals formed | bond dissociation enthalpy (kJ/mol) |
| --- | --- | --- |
| C-O | methyl radical, [CH3] + CS(=O)(=O)OCC(=O)OC[O] | 347 |
| C-O | methoxy radical, C[O] + [CH2]OC(=O)COS(C)(=O)=O | 374 |
| C-O | [CH2]OC + CS(=O)(=O)OCC([O])=O | 389 |
| C-O | COC[O] + CS(=O)(=O)OC[C]=O | 408 |
| C-C | COCO[C]=O + [CH2]OS(C)(=O)=O | 379 |
| C-O | [CH2]C(=O)OCOC + CS([O])(=O)=O | 344 |
| O-S | COCOC(=O)C[O] + C[S](=O)=O | 346 |
| C-S | COCOC(=O)CO[S](=O)=O + methyl radical, [CH3] | 331 |
| C-H | [CH2]OCOC(=O)COS(C)(=O)=O + hydrogen atom, [H] | 410 |
| C-H | CO[CH]OC(=O)COS(C)(=O)=O + hydrogen atom, [H] | 412 |
| C-H | COCOC(=O)[CH]OS(C)(=O)=O + hydrogen atom, [H] | 399 |
| C-H | [CH2]S(=O)(=O)OCC(=O)OCOC + hydrogen atom, [H] | 439 |

**CSCS(=O)(=O)NC[N+](=O)[O-]**

| bond | radicals formed | bond dissociation enthalpy (kJ/mol) |
| --- | --- | --- |
| C-S | methyl radical, [CH3] + O=[N+]([O-])CNS(=O)(=O)C[S] | 313 |
| C-S | C[S] + [CH2]S(=O)(=O)NC[N+](=O)[O-] | 313 |
| C-S | [CH2]SC + O=[N+]([O-])CN[S](=O)=O | 284 |
| N-S | CSC[S](=O)=O + [NH]C[N+](=O)[O-] | 306 |
| C-N | CSCS([NH])(=O)=O + [CH2][N+](=O)[O-] | 382 |
| C-H | [CH2]SCS(=O)(=O)NC[N+](=O)[O-] + hydrogen atom, [H] | 396 |
| C-H | CS[CH]S(=O)(=O)NC[N+](=O)[O-] + hydrogen atom, [H] | 384 |
| N-H | CSCS(=O)(=O)[N]C[N+](=O)[O-] + hydrogen atom, [H] | 446 |
| C-H | CSCS(=O)(=O)N[CH][N+](=O)[O-] + hydrogen atom, [H] | 375 |
| C-N | [CH2]NS(=O)(=O)CSC + O=[N+][O-] | 232 |

**O=[N+]([O-])Oc1ccc(Cc2ccccc2)cc1**

| bond | radicals formed | bond dissociation enthalpy (kJ/mol) |
| --- | --- | --- |
| C-O | [O][N+](=O)[O-] + [c]1ccc(Cc2ccccc2)cc1 | 396 |
| C-C | O=[N+]([O-])Oc1cc[c]cc1 + benzyl radical, [CH2]c1ccccc1 | 383 |
| C-C | [CH2]c1ccc(O[N+](=O)[O-])cc1 + phenyl radical, [c]1ccccc1 | 379 |
| C-H | O=[N+]([O-])Oc1[c]cc(Cc2ccccc2)cc1 + hydrogen atom, [H] | 480 |
| C-H | O=[N+]([O-])Oc1c[c]c(Cc2ccccc2)cc1 + hydrogen atom, [H] | 473 |
| C-H | O=[N+]([O-])Oc1ccc([CH]c2ccccc2)cc1 + hydrogen atom, [H] | 347 |
| C-H | O=[N+]([O-])Oc1ccc(Cc2[c]cccc2)cc1 + hydrogen atom, [H] | 471 |
| C-H | O=[N+]([O-])Oc1ccc(Cc2c[c]ccc2)cc1 + hydrogen atom, [H] | 471 |
| C-H | O=[N+]([O-])Oc1ccc(Cc2cc[c]cc2)cc1 + hydrogen atom, [H] | 473 |
| N-O | O=[N+][O-] + [O]c1ccc(Cc2ccccc2)cc1 | 71 |

**CN(C)C=Cc1ccncc1**

| bond | radicals formed | bond dissociation enthalpy (kJ/mol) |
| --- | --- | --- |
| C-N | methyl radical, [CH3] + C[N]C=Cc1ccncc1 | 276 |
| C-N | C[N]C + [CH]=Cc1ccncc1 | 408 |
| C-C | [CH]=CN(C)C + [c]1ccncc1 | 496 |
| C-H | [CH2]N(C)C=Cc1ccncc1 + hydrogen atom, [H] | 378 |
| C-H | CN(C)[C]=Cc1ccncc1 + hydrogen atom, [H] | 442 |
| C-H | CN(C)C=[C]c1ccncc1 + hydrogen atom, [H] | 449 |
| C-H | CN(C)C=Cc1[c]cncc1 + hydrogen atom, [H] | 468 |
| C-H | CN(C)C=Cc1c[c]ncc1 + hydrogen atom, [H] | 448 |